Proton affinities, computed (isolated molecules, 298.15 K, ±1.9 kJ/mol)

**[N-]=[N+]=NCCCN**

ion formed: atom; proton affinity (kJ/mol)
[N-]=[N+]=NCCC[NH3+]: N; 940

**C=CC(=O)CC(C)=O**

C=CC(=[OH+])CC(C)=O: O; 877

**NCC1CCN(Br)C1**

NCC1CC[NH+](Br)C1: N; 959
[NH3+]CC1CCN(Br)C1: N; 952